Computed reaction energies (isolated molecules, 298.15 K, ±0.03 eV):

reaction: type | ΔH (eV)
COC(=O)CC(N)CC(C)(C)C + ClCl = COC(=O)CC(N)CC(C)(C)CCl + Cl: chlorination of a saturated carbon | -1.276
COC(=O)CC(N)CC(C)(C)C + O = CC(C)(C)CC(N)CC(=O)O + CO: hydrolysis of the C(=O)-O bond | 0.181
COC(=O)CC(N)CC(C)(C)C + C = CC + COC(=O)CC(N)CC(C)C: exchange of groups with methane | 0.136
COC(=O)CC(N)CC(C)(C)C + C = CC(C)(C)C + COC(=O)CC(C)N: exchange of groups with methane | -0.042
COC(=O)CC(N)CC(C)(C)C + ClCl = COC(=O)C(Cl)C(N)CC(C)(C)C + Cl: chlorination of a saturated carbon | -1.156